Tautomeric equilibria (calculated, gas phase, 298.15 K, ±1.5 to 4 kJ/mol):

| tautomer A | tautomer B | ΔH (A to B) (kJ/mol) | ΔG (A to B) (kJ/mol) | B at equilibrium (%) |
| --- | --- | --- | --- | --- |
| Cc1c[nH]ccc1=N | Cc1cnccc1N | -61.3 | -60.7 | >99 |
| COC(=O)C1C=C(O)N(C)C1 | COC(=O)C1CC(=O)N(C)C1 | -113.6 | -114.8 | >99 |
| COC(O)=C1C=C(O)N(C)C1 | COC(=O)C1CC(=O)N(C)C1 | -214.6 | -213.5 | >99 |
| CN(c1cc[nH]n1)C1CC(C(C)(C)C)CNCCC1N | CN(c1ccn[nH]1)C1CC(C(C)(C)C)CNCCC1N | -2.6 | 1.3 | 37 |
| C=C(O)NCCCCC#N | CC(=O)NCCCCC#N | -107.0 | -109.2 | >99 |
| CC(O)=NCCCCC#N | CC(=O)NCCCCC#N | -57.4 | -55.7 | >99 |
| CSC(O)=Cc1ccc(Cl)cc1 | CSC(=O)Cc1ccc(Cl)cc1 | -68.2 | -68.6 | >99 |
| C=C(O)Oc1ccc(OOC)cc1 | COOc1ccc(OC(C)=O)cc1 | -101.7 | -104.0 | >99 |
| O=C1CC=C(c2ccccc2)N1 | Oc1ccc(-c2ccccc2)[nH]1 | 33.6 | 32.8 | <1 |
| OC1=NC(c2ccccc2)=CC1 | Oc1ccc(-c2ccccc2)[nH]1 | -9.8 | -12.0 | >99 |
| COC(O)=CNC(O)C(=N)C1CO1 | COC(=O)CNC(=O)C(N)C1CO1 | -194.5 | -198.6 | >99 |
| COC(=O)CNC(O)C(N)=C1CO1 | COC(=O)CNC(=O)C(N)C1CO1 | -151.2 | -153.5 | >99 |
| COC(=O)CNC(O)=C(N)C1CO1 | COC(=O)CNC(=O)C(N)C1CO1 | -95.6 | -95.2 | >99 |
| COC(O)=CNC(=O)C(N)C1CO1 | COC(=O)CNC(=O)C(N)C1CO1 | -88.1 | -92.3 | >99 |